# Calculated bond lengths and angles (gas phase, atoms numbered as in the SMILES, hydrogens last)

## COC(=O)/C=C/[C@H](O)C(F)F

| bond | length (Å) |
| --- | --- |
| C1-O2 | 1.431 |
| O2-C3 | 1.343 |
| C3=O4 | 1.206 |
| C3-C5 | 1.480 |
| C5=C6 | 1.332 |
| C6-C7 | 1.492 |
| C7-O8 | 1.407 |
| C7-C9 | 1.519 |
| C9-F10 | 1.363 |
| C9-F11 | 1.353 |

| angle | value (degrees) |
| --- | --- |
| C1-O2-C3 | 114.3 |
| O2-C3-O4 | 123.6 |
| O2-C3-C5 | 110.6 |
| O4-C3-C5 | 125.7 |
| C3-C5-C6 | 119.7 |
| C5-C6-C7 | 123.5 |
| C6-C7-O8 | 109.9 |
| C6-C7-C9 | 110.6 |
| O8-C7-C9 | 109.3 |
| C7-C9-F10 | 108.4 |
| C7-C9-F11 | 110.0 |
| F10-C9-F11 | 107.3 |

## COC(=O)/C=C\[C@H](O)C(F)F

| bond | length (Å) |
| --- | --- |
| C1-O2 | 1.433 |
| O2-C3 | 1.335 |
| C3=O4 | 1.215 |
| C3-C5 | 1.474 |
| C5=C6 | 1.337 |
| C6-C7 | 1.511 |
| C7-O8 | 1.407 |
| C7-C9 | 1.512 |
| C9-F10 | 1.361 |
| C9-F11 | 1.355 |

| angle | value (degrees) |
| --- | --- |
| C1-O2-C3 | 114.8 |
| O2-C3-O4 | 122.8 |
| O2-C3-C5 | 111.1 |
| O4-C3-C5 | 126.1 |
| C3-C5-C6 | 123.6 |
| C5-C6-C7 | 125.5 |
| C6-C7-O8 | 113.7 |
| C6-C7-C9 | 110.7 |
| O8-C7-C9 | 105.9 |
| C7-C9-F10 | 109.1 |
| C7-C9-F11 | 110.9 |
| F10-C9-F11 | 107.0 |

## CCNCS(C)(=O)=O

| bond | length (Å) |
| --- | --- |
| C1-C2 | 1.515 |
| C2-N3 | 1.460 |
| N3-C4 | 1.441 |
| C4-S5 | 1.780 |
| S5-C6 | 1.763 |
| S5=O7 | 1.433 |
| S5=O8 | 1.436 |

| angle | value (degrees) |
| --- | --- |
| C1-C2-N3 | 110.3 |
| C2-N3-C4 | 112.4 |
| N3-C4-S5 | 109.8 |
| C4-S5-C6 | 103.7 |
| C4-S5-O7 | 107.7 |
| C4-S5-O8 | 106.8 |
| C6-S5-O7 | 109.0 |
| C6-S5-O8 | 108.1 |
| O7-S5-O8 | 120.2 |

## C=C[C@H]1C=C(C(C)C)C1

| bond | length (Å) |
| --- | --- |
| C1=C2 | 1.333 |
| C2-C3 | 1.489 |
| C3-C4 | 1.520 |
| C4=C5 | 1.343 |
| C5-C6 | 1.490 |
| C6-C7 | 1.522 |
| C6-C8 | 1.529 |
| C5-C9 | 1.517 |
| C9-C3 | 1.569 |

| angle | value (degrees) |
| --- | --- |
| C1-C2-C3 | 124.7 |
| C2-C3-C4 | 115.9 |
| C2-C3-C9 | 115.2 |
| C4-C3-C9 | 85.2 |
| C3-C4-C5 | 94.7 |
| C4-C5-C6 | 135.0 |
| C4-C5-C9 | 93.9 |
| C6-C5-C9 | 131.1 |
| C5-C6-C7 | 111.2 |
| C5-C6-C8 | 110.2 |
| C7-C6-C8 | 111.2 |
| C5-C9-C3 | 86.2 |

## CCOCC(=O)O

| bond | length (Å) |
| --- | --- |
| C1-C2 | 1.507 |
| C2-O3 | 1.420 |
| O3-C4 | 1.408 |
| C4-C5 | 1.517 |
| C5=O6 | 1.197 |
| C5-O7 | 1.338 |

| angle | value (degrees) |
| --- | --- |
| C1-C2-O3 | 108.4 |
| C2-O3-C4 | 112.8 |
| O3-C4-C5 | 109.5 |
| C4-C5-O6 | 122.1 |
| C4-C5-O7 | 115.1 |
| O6-C5-O7 | 122.8 |

## COC(=O)C[C@H]1CO1

| bond | length (Å) |
| --- | --- |
| C1-O2 | 1.433 |
| O2-C3 | 1.341 |
| C3=O4 | 1.205 |
| C3-C5 | 1.506 |
| C5-C6 | 1.499 |
| C6-C7 | 1.457 |
| C7-O8 | 1.433 |
| O8-C6 | 1.428 |

| angle | value (degrees) |
| --- | --- |
| C1-O2-C3 | 114.4 |
| O2-C3-O4 | 123.7 |
| O2-C3-C5 | 111.1 |
| O4-C3-C5 | 125.2 |
| C3-C5-C6 | 111.7 |
| C5-C6-C7 | 121.0 |
| C5-C6-O8 | 115.1 |
| C7-C6-O8 | 59.6 |
| C6-C7-O8 | 59.2 |
| C7-O8-C6 | 61.2 |